Deprotonation enthalpies, computed (gas phase, 298.15 K, machine-learned potential, ±0.02 eV):

**NCC1COC(Cl)C1**

ion formed: atom, deprotonation enthalpy (eV)
[NH-]CC1COC(Cl)C1: N, 16.683

**CN(C)c1cc2cccc(S)c2[nH]1**

CN(C)c1cc2cccc([S-])c2[nH]1: S, 14.574
CN(C)c1cc2cccc(S)c2[n-]1: N, 14.762

**C[Si](C)(C)CSC(=O)CC(=O)O**

C[Si](C)(C)CSC(=O)[CH-]C(=O)O: C, 14.224
C[Si](C)(C)CSC(=O)CC(=O)[O-]: O, 14.434

**O=[N+]([O-])c1c[nH]c2cc(C3CC3)ccc12**

O=[N+]([O-])c1c[n-]c2cc(C3CC3)ccc12: N, 14.237

**CNC(=O)c1nnc(C=O)nc1C#N**

C[N-]C(=O)c1nnc(C=O)nc1C#N: N, 14.649